Conformers of ON[C@@H]1C[C@@H](S)CS[C@@H]1Cl (calculated, isolated molecules, atoms numbered as in the SMILES, hydrogens last, ±0.1 kcal/mol)

conformer: shape | relative energy (kcal/mol)
1: H11-O1-N2-C3 -126°; O1-N2-C3-C4 -171°; C4-C5-S6-H17 81°; N2 on C3 equatorial; S6 on C5 axial; Cl10 on C9 axial | 0.00
2: H11-O1-N2-C3 -122°; O1-N2-C3-C4 -58°; C4-C5-S6-H17 -177°; N2 on C3 equatorial; S6 on C5 axial; Cl10 on C9 axial | 1.95
3: H11-O1-N2-C3 -124°; O1-N2-C3-C4 -171°; C4-C5-S6-H17 -175°; N2 on C3 equatorial; S6 on C5 axial; Cl10 on C9 axial | 2.18
4: H11-O1-N2-C3 124°; O1-N2-C3-C4 -179°; C4-C5-S6-H17 -169° | 2.37
5: H11-O1-N2-C3 124°; O1-N2-C3-C4 -179°; C4-C5-S6-H17 59° | 2.44